Computed reaction enthalpies from bond strengths (gas phase, 298.15 K, bond dissociation enthalpies in kJ/mol, ±2 kJ/mol)

COc1cc(CN)c(Cc2ccccc2)o1 + water (O) → hydroxylamine (NO) + COc1cc(C)c(Cc2ccccc2)o1; broken N-C in COc1cc(CN)c(Cc2ccccc2)o1 305, O-H in water (O) 496; formed N-O in hydroxylamine (NO) 266, C-H in COc1cc(C)c(Cc2ccccc2)o1 373; ΔH 801 - 639 = 162 kJ/mol

COc1cc(S)c(C(N)=O)o1 + hydrogen ([H][H]) → hydrogen sulfide (S) + COc1ccc(C(N)=O)o1; broken S-C in COc1cc(S)c(C(N)=O)o1 413, H-H in hydrogen ([H][H]) 435; formed S-H in hydrogen sulfide (S) 380, C-H in COc1ccc(C(N)=O)o1 506; ΔH 848 - 886 = -38 kJ/mol